Enthalpies of homolysis, computed (isolated molecules, 298.15 K, ±1.9 kJ/mol)

CC#CCS(C)=O

bond: radicals formed, enthalpy of homolysis (kJ/mol)
C-S: [CH2]C#CC + C[S]=O, 179
C-S: CC#CC[S]=O + [CH3], 231
C-H: CC#C[CH]S(C)=O + [H], 375
C-H: [CH2]C#CCS(C)=O + [H], 381
C-H: [CH2]S(=O)CC#CC + [H], 425
C-C: [C]#CC + [CH2]S(C)=O, 520
C-C: [CH3] + [C]#CCS(C)=O, 530

CC(=O)CCS(C)=O

C-S: CC(=O)CC[S]=O + [CH3], 228
C-S: [CH2]CC(C)=O + C[S]=O, 230
C-C: C[C]=O + [CH2]CS(C)=O, 348
C-C: [CH2]C(C)=O + [CH2]S(C)=O, 356
C-C: [CH3] + CS(=O)CC[C]=O, 359
C-H: CC(=O)[CH]CS(C)=O + [H], 380
C-H: [CH2]C(=O)CCS(C)=O + [H], 404
C-H: CC(=O)C[CH]S(C)=O + [H], 410
C-H: [CH2]S(=O)CCC(C)=O + [H], 420

CS(=O)CBr

C-S: C[S]=O + [CH2]Br, 215
C-S: [CH3] + O=[S]CBr, 232
C-Br: [CH2]S(C)=O + [Br], 285
C-H: CS(=O)[CH]Br + [H], 411
C-H: [CH2]S(=O)CBr + [H], 427

CS(=O)CC(C)(C)C

C-S: [CH3] + CC(C)(C)C[S]=O, 226
C-S: C[S]=O + [CH2]C(C)(C)C, 226
C-C: C[C](C)CS(C)=O + [CH3], 353
C-C: [CH2]S(C)=O + C[C](C)C, 361
C-H: CS(=O)[CH]C(C)(C)C + [H], 416
C-H: [CH2]S(=O)CC(C)(C)C + [H], 423
C-H: [CH2]C(C)(C)CS(C)=O + [H], 429